Computed proton affinity by substituent (isolated molecules, 298.15 K, from a machine-learned potential, ±2 kJ/mol)

substituent	molecule	product	proton affinity (kJ/mol)
nitro	O=[N+]([O-])c1c[nH]c(C(F)(F)F)n1	O=[N+]([O-])c1c[nH]c(C(F)(F)F)[nH+]1	832.3
cyano	N#Cc1c[nH]c(C(F)(F)F)n1	N#Cc1c[nH]c(C(F)(F)F)[nH+]1	836.3
trifluoromethyl	FC(F)(F)c1c[nH]c(C(F)(F)F)n1	FC(F)(F)c1c[nH]c(C(F)(F)F)[nH+]1	849.9
fluoro	Fc1c[nH]c(C(F)(F)F)n1	Fc1c[nH]c(C(F)(F)F)[nH+]1	853.3
chloro	FC(F)(F)c1nc(Cl)c[nH]1	FC(F)(F)c1[nH]cc(Cl)[nH+]1	871.0
bromo	FC(F)(F)c1nc(Br)c[nH]1	FC(F)(F)c1[nH]cc(Br)[nH+]1	876.3
carbamoyl	NC(=O)c1c[nH]c(C(F)(F)F)n1	NC(=O)c1c[nH]c(C(F)(F)F)[nH+]1	879.2
carboxy	O=C(O)c1c[nH]c(C(F)(F)F)n1	O=C(O)c1c[nH]c(C(F)(F)F)[nH+]1	880.0
hydroxy	Oc1c[nH]c(C(F)(F)F)n1	Oc1c[nH]c(C(F)(F)F)[nH+]1	881.6
H	FC(F)(F)c1ncc[nH]1	FC(F)(F)c1[nH]cc[nH+]1	895.5
acetoxy	CC(=O)Oc1c[nH]c(C(F)(F)F)n1	CC(=O)Oc1c[nH]c(C(F)(F)F)[nH+]1	899.1
methylthio	CSc1c[nH]c(C(F)(F)F)n1	CSc1c[nH]c(C(F)(F)F)[nH+]1	903.9
vinyl	C=Cc1c[nH]c(C(F)(F)F)n1	C=Cc1c[nH]c(C(F)(F)F)[nH+]1	904.4
acetamido	CC(=O)Nc1c[nH]c(C(F)(F)F)n1	CC(=O)Nc1c[nH]c(C(F)(F)F)[nH+]1	912.4
phenyl	FC(F)(F)c1nc(-c2ccccc2)c[nH]1	FC(F)(F)c1[nH]cc(-c2ccccc2)[nH+]1	912.4
ethyl	CCc1c[nH]c(C(F)(F)F)n1	CCc1c[nH]c(C(F)(F)F)[nH+]1	915.8
isopropyl	CC(C)c1c[nH]c(C(F)(F)F)n1	CC(C)c1c[nH]c(C(F)(F)F)[nH+]1	918.9
tert-butyl	CC(C)(C)c1c[nH]c(C(F)(F)F)n1	CC(C)(C)c1c[nH]c(C(F)(F)F)[nH+]1	921.7
benzyl	FC(F)(F)c1nc(Cc2ccccc2)c[nH]1	FC(F)(F)c1[nH]cc(Cc2ccccc2)[nH+]1	930.7
aminomethyl	NCc1c[nH]c(C(F)(F)F)n1	NCc1c[nH]c(C(F)(F)F)[nH+]1	932.5